## Reaction thermochemistry, computed (isolated molecules, 298.15 K, from a machine-learned potential, ±0.8 kcal/mol)

| reaction | reaction enthalpy (kcal/mol) | ΔG (kcal/mol) |
| --- | --- | --- |
| CC(=O)Oc1cccc(OCS)c1 + C ⇌ CC + O=COc1cccc(OCS)c1 | 10.2 | 10.0 |
| CC(=O)Oc1cccc(OCc2ccccc2)c1 + ClCl ⇌ CC(=O)Oc1cccc(OCc2ccc(Cl)cc2)c1 + Cl | -28.8 | -28.0 |
| CC(=O)c1cccc(OCC#N)c1 + C ⇌ CC + N#CCOc1cccc(C=O)c1 | 8.9 | 8.1 |
| CC(=O)c1cccc(OCC(=O)O)c1 + NO ⇌ CC(=NO)c1cccc(OCC(=O)O)c1 + O | -9.5 | -8.3 |
| CC(=O)c1cccc(OCC(F)(F)F)c1 + O[N+](=O)[O-] ⇌ CC(=O)c1cc(OCC(F)(F)F)cc([N+](=O)[O-])c1 + O | -28.7 | -27.2 |
| CC(=O)c1cccc(OCC2CC2)c1 + C#N ⇌ CC(O)(C#N)c1cccc(OCC2CC2)c1 | -7.4 | 4.2 |
| CC(=O)c1cccc(OCC=O)c1 + OO ⇌ CC(=O)c1cccc(OCC(=O)O)c1 + O | -87.7 | -85.4 |
| CC(=O)c1cccc(OCCO)c1 + CO ⇌ COC(C)(O)c1cccc(OCCO)c1 | -6.5 | 6.9 |
| CC(=O)c1cccc(OCCl)c1 + ClCl ⇌ CC(=O)c1ccc(Cl)c(OCCl)c1 + Cl | -27.2 | -26.6 |
| CC(=O)c1cccc(OCF)c1 + O ⇌ CC(O)(O)c1cccc(OCF)c1 | -3.2 | 8.6 |
| CC(=O)c1cccc(OCN)c1 + NO ⇌ CC(=NO)c1cccc(OCN)c1 + O | -9.7 | -8.8 |
| CC(=O)c1cccc(OCS)c1 + [H][H] ⇌ CC(O)c1cccc(OCS)c1 | -12.1 | -3.4 |